Vibrations (computed, gas phase, harmonic):

CC(C)(C)c1cc([C@@H]2CO2)[nH]n1, C9H14N2O:

Frequencies (harmonic, cm-1): 12, 56, 112, 127, 175, 224, 238, 281, 287, 299, 333, 341, 395, 431, 464, 513, 592, 596, 687, 707, 741, 812, 850, 854, 898, 950, 958, 965, 990, 998, 1050, 1057, 1062, 1100, 1129, 1161, 1173, 1181, 1248, 1251, 1268, 1276, 1317, 1372, 1396, 1399, 1426, 1442, 1482, 1484, 1494, 1495, 1502, 1508, 1510, 1528, 1537, 1623, 3026, 3028, 3032, 3100, 3104, 3106, 3110, 3115, 3120, 3129, 3158, 3216, 3268, 3669
Zero-point energy: 6.047 eV
Entropy at 298.15 K (vibrations below 60 cm^-1 counted as 60): 448.7 J/(mol K)
Rotational constants (GHz): 2.569, 0.469, 0.446

CC(C)(C)c1cc(CC(=O)O)n[nH]1, C9H14N2O2:

Frequencies (harmonic, cm-1): 19, 28, 71, 113, 135, 191, 230, 270, 275, 282, 298, 337, 353, 376, 409, 433, 483, 521, 548, 596, 665, 688, 724, 767, 806, 823, 852, 885, 949, 959, 959, 966, 1021, 1026, 1050, 1056, 1133, 1176, 1211, 1250, 1250, 1258, 1280, 1305, 1336, 1404, 1406, 1429, 1441, 1450, 1462, 1487, 1489, 1491, 1498, 1506, 1511, 1514, 1528, 1608, 1832, 3030, 3032, 3037, 3049, 3104, 3108, 3116, 3117, 3120, 3121, 3142, 3272, 3532, 3681
Zero-point energy: 6.192 eV
Entropy at 298.15 K (vibrations below 60 cm^-1 counted as 60): 472.9 J/(mol K)
Rotational constants (GHz): 2.141, 0.362, 0.344